Calculated geometry (isolated molecules, Å, at the energy minimum)

CC(C)c1ncc(Br)nc1NCB(O)O, C8H13BBrN3O2

Rotational constants (GHz): 0.501, 0.339, 0.221

28
C8H13BBrN3O2
C 2.024 2.591 -0.770
C 1.166 1.729 0.145
C 1.775 1.668 1.550
C 0.985 0.332 -0.396
N 1.909 -0.168 -1.196
C 1.760 -1.418 -1.658
C 0.654 -2.157 -1.292
Br 0.443 -3.915 -1.947
N -0.289 -1.701 -0.483
C -0.138 -0.459 -0.030
N -1.145 0.034 0.764
C -2.126 -0.912 1.301
B -3.036 -1.524 0.159
O -3.656 -2.708 0.396
O -3.293 -0.848 -0.996
H 2.093 3.601 -0.367
H 1.602 2.643 -1.772
H 3.027 2.177 -0.854
H 0.175 2.188 0.212
H 1.851 2.667 1.979
H 2.776 1.241 1.495
H 1.189 1.048 2.231
H 2.519 -1.814 -2.315
H -0.873 0.785 1.373
H -1.642 -1.713 1.866
H -2.759 -0.356 1.995
H -4.211 -2.973 -0.341
H -2.780 -0.039 -1.048

CC(C)c1ncc(OC=O)o1, C7H9NO3

Rotational constants (GHz): 3.073, 0.582, 0.547

20
C7H9NO3
C -0.064 -0.304 2.553
C 0.908 -0.632 1.421
C 0.909 -2.128 1.111
C 0.597 0.164 0.204
N 1.326 1.036 -0.402
C 0.558 1.476 -1.483
C -0.613 0.808 -1.439
O -1.768 0.743 -2.150
C -1.891 1.533 -3.245
O -1.070 2.298 -3.647
O -0.624 -0.034 -0.381
H -0.047 0.758 2.791
H -1.081 -0.577 2.273
H 0.203 -0.863 3.448
H 1.913 -0.321 1.707
H 1.197 -2.693 1.996
H 1.606 -2.365 0.309
H -0.086 -2.455 0.808
H 0.896 2.211 -2.184
H -2.869 1.345 -3.689